## Geometry (computed, isolated molecules, Å, at the energy minimum)

### NC/C=C/n1nnc(/C=N\O)n1, C5H8N6O

20
NC/C=C/n1nnc(/C=N\O)n1
C -3.30 0.21 -1.62
N -1.23 -0.19 -0.36
N 3.37 -0.50 1.82
H 1.94 -1.29 3.09
N -1.24 1.62 -1.65
N -0.08 1.57 -1.07
C -1.94 0.54 -1.22
H -2.65 2.16 -2.70
H 3.80 -0.71 0.92
H 0.17 -1.62 1.22
H -3.74 -0.68 -1.19
O -3.56 1.99 -3.01
H 1.83 0.84 0.40
C 2.22 -1.37 2.04
H 4.07 -0.66 2.52
C 1.03 0.13 0.47
N -4.05 0.86 -2.43
H 2.42 -2.43 1.86
N -0.10 0.49 -0.31
C 1.04 -0.97 1.21

Rotational constants (GHz): 4.119, 0.363, 0.335

### NC/C=C\n1nnc(/C=N/O)n1, C5H8N6O

20
NC/C=C\n1nnc(/C=N/O)n1
O -0.47 -3.71 2.46
N -2.52 0.23 1.15
H 2.99 1.23 -0.58
H -1.02 2.96 -0.92
N 2.44 0.40 -0.74
H -2.21 -2.10 2.41
N -0.33 -2.56 1.68
H 0.35 -4.18 2.29
C -1.36 -1.83 1.79
C 0.63 1.85 -1.69
H 1.93 0.20 0.12
C 1.48 0.61 -1.81
H 0.94 2.73 -2.25
H 2.02 0.66 -2.75
H 0.84 -0.27 -1.86
N -1.05 1.07 -0.10
N -2.27 1.27 0.40
N -0.48 -0.06 0.29
C -1.43 -0.57 1.07
C -0.46 2.04 -0.95

Rotational constants (GHz): 1.388, 0.607, 0.432